Calculated enthalpies of homolysis of N#Cc1ncccc1-c1ccccc1 (gas phase, 298.15 K, machine-learned potential, ±0.6 kcal/mol)

bond: radicals formed; enthalpy of homolysis (kcal/mol)
- C-H: N#Cc1n[c]ccc1-c1ccccc1 + [H] (hydrogen atom); 108.3
- C-H: N#Cc1ncccc1-c1[c]cccc1 + [H] (hydrogen atom); 112.8
- C-H: N#Cc1ncccc1-c1c[c]ccc1 + [H] (hydrogen atom); 113.0
- C-H: N#Cc1ncc[c]c1-c1ccccc1 + [H] (hydrogen atom); 113.1
- C-H: N#Cc1ncccc1-c1cc[c]cc1 + [H] (hydrogen atom); 113.1
- C-H: N#Cc1nc[c]cc1-c1ccccc1 + [H] (hydrogen atom); 113.6
- C-C: N#Cc1[c]cccn1 + [c]1ccccc1 (phenyl radical); 119.2
- C-C: [C]#N + [c]1ncccc1-c1ccccc1; 124.7